Reaction enthalpies from bond strengths (computed, isolated molecules, 298.15 K, bond dissociation enthalpies in kJ/mol, machine-learned potential, ±2 kJ/mol)

CC(C)COS(=O)(=O)O + C -> CC(C)COS(C)(=O)=O + O
Broken: S-O in CC(C)COS(=O)(=O)O 389.9, C-H in C 438.0
Formed: S-C in CC(C)COS(C)(=O)=O 327.1, O-H in O 496.4
ΔH = 827.9 - 823.5 = 4.4 kJ/mol